Reaction enthalpies from bond strengths, computed (gas phase, 298.15 K, bond dissociation enthalpies in kJ/mol, ±2 kJ/mol)

CC(C)c1conn1 + Cl -> CC(C)Cl + c1conn1: ΔH 32.4 kJ/mol
  broken: C-C in CC(C)c1conn1 469.2, Cl-H in Cl 431.1
  formed: C-Cl in CC(C)Cl 356.8, C-H in c1conn1 511.1